**Isomers, computed (gas phase, 298.15 K)**

C10H13NO2 (±1 kJ/mol)

| isomer | ΔH relative to the lowest isomer listed (kJ/mol) |
| --- | --- |
| C#CC[C@H](/C=C\NC(C)=O)OC=C | 0.0 |
| C#CC[C@H](/C=C/NC(C)=O)OC=C | 4.1 |

C11H21N3O2 (±1.1 kJ/mol)

| isomer | ΔH relative to the lowest isomer listed (kJ/mol) |
| --- | --- |
| C[C@]1(CO)C[C@H]2CC[C@H](C(N)=O)N[C@@H]2CN1 | 0.0 |
| C[C@]1(CO)C[C@H]2CC[C@@H](C(N)=O)N[C@@H]2CN1 | 6.2 |
| C[C@]1(CO)C[C@H]2CC[C@H](C(N)=O)N[C@H]2CN1 | 16.3 |
| C[C@]1(CO)C[C@H]2CC[C@@H](C(N)=O)N[C@H]2CN1 | 18.2 |

C7H10ClN3O3S (±1 kJ/mol)

| isomer | ΔH relative to the lowest isomer listed (kJ/mol) |
| --- | --- |
| C[C@H](c1ncc(Cl)nn1)[C@@H](O)S(C)(=O)=O | 0.0 |
| C[C@H](c1ncc(Cl)nn1)[C@H](O)S(C)(=O)=O | 4.0 |

C9H18O2 (±2 kJ/mol)

| isomer | ΔH relative to the lowest isomer listed (kJ/mol) |
| --- | --- |
| CC(C)(C)CC(C)(C)C(=O)O | 0.0 |
| C[C@H](CCC(=O)O)C(C)(C)C | 0.7 |
| CC(C)(C)C(C)(C)CC(=O)O | 5.6 |
| CC(=O)OC(C)(C)CC(C)C | 18.8 |
| CC(=O)O[C@H](C)CCC(C)C | 19.7 |
| CC(=O)OCC(C)(C)C(C)C | 29.3 |
| COC(=O)C(C)(C)CC(C)C | 38.4 |
| COC(=O)CC(C)(C)C(C)C | 44.9 |
| CC[C@H]1CC[C@H](OC)[C@@H](O)C1 | 97.8 |
| CO[C@@H]1CC[C@@H](CCO)CC1 | 124.7 |
| CC(C)(C)[C@H]1CCC[C@@H]1OO | 313.4 |
| CC[C@H]1CCC[C@@H](OOC)C1 | 331.6 |

C10H7F3 (±2 kJ/mol)

| isomer | ΔH relative to the lowest isomer listed (kJ/mol) |
| --- | --- |
| CC#Cc1ccc(C(F)(F)F)cc1 | 0.0 |
| CC#Cc1cccc(C(F)(F)F)c1 | 0.7 |
| C=C=Cc1ccc(C(F)(F)F)cc1 | 6.9 |
| FC(F)(F)C=C=Cc1ccccc1 | 12.5 |
| C#CCc1ccc(C(F)(F)F)cc1 | 29.5 |
| FC(F)(F)c1ccc(C2=CC2)cc1 | 87.3 |
| FC(F)(F)c1ccc(C2C=C2)cc1 | 97.9 |
| FC(F)(F)C1=C[C@H]1c1ccccc1 | 119.3 |

C8H13NO2S (±0.9 kJ/mol)

| isomer | ΔH relative to the lowest isomer listed (kJ/mol) |
| --- | --- |
| O/N=C/[C@H]1CC[C@@H]2OCSC[C@H]12 | 0.0 |
| O/N=C/[C@H]1CC[C@H]2OCSC[C@H]12 | 4.2 |
| O/N=C\[C@H]1CC[C@H]2OCSC[C@H]12 | 5.7 |
| O/N=C/[C@H]1CC[C@H]2OCSC[C@@H]12 | 17.8 |